Enthalpies of homolysis of COC(=O)C(O)C(=O)OCC(N)=O, computed (isolated molecules, 298.15 K, ±2 kJ/mol)

| bond | radicals formed | enthalpy of homolysis (kJ/mol) |
| --- | --- | --- |
| C-O | methyl radical, [CH3] + NC(=O)COC(=O)C(O)C([O])=O | 376 |
| C-O | methoxy radical, C[O] + NC(=O)COC(=O)C(O)[C]=O | 421 |
| C-C | CO[C]=O + NC(=O)COC(=O)[CH]O | 319 |
| C-O | COC(=O)[CH]C(=O)OCC(N)=O + hydroxyl radical, [OH] | 369 |
| C-C | COC(=O)[CH]O + NC(=O)CO[C]=O | 320 |
| C-O | COC(=O)C(O)[C]=O + NC(=O)C[O] | 415 |
| C-O | COC(=O)C(O)C([O])=O + [CH2]C(N)=O | 367 |
| C-C | [CH2]OC(=O)C(O)C(=O)OC + N[C]=O | 368 |
| C-N | COC(=O)C(O)C(=O)OC[C]=O + amino radical, [NH2] | 428 |
| C-H | [CH2]OC(=O)C(O)C(=O)OCC(N)=O + hydrogen atom, [H] | 420 |
| C-H | COC(=O)[C](O)C(=O)OCC(N)=O + hydrogen atom, [H] | 340 |
| O-H | COC(=O)C([O])C(=O)OCC(N)=O + hydrogen atom, [H] | 463 |
| C-H | COC(=O)C(O)C(=O)O[CH]C(N)=O + hydrogen atom, [H] | 400 |
| N-H | COC(=O)C(O)C(=O)OCC([NH])=O + hydrogen atom, [H] | 478 |